Conformers of C=Cc1ccc(C(=O)O)[nH]1 (calculated, gas phase, atoms numbered as in the SMILES, hydrogens last, machine-learned potential, ±0.004 eV)

{"conformer": "1", "shape": "C1-C2-C3-C4 -180°; C5-C6-C7-O8 180°; C6-C7-O9-H16 -180°", "energy_above_the_lowest_ev": 0.000}
{"conformer": "2", "shape": "C1-C2-C3-C4 0°; C5-C6-C7-O8 180°; C6-C7-O9-H16 180°", "energy_above_the_lowest_ev": 0.029}
{"conformer": "3", "shape": "C1-C2-C3-C4 -180°; C5-C6-C7-O8 0°; C6-C7-O9-H16 180°", "energy_above_the_lowest_ev": 0.055}
{"conformer": "4", "shape": "C1-C2-C3-C4 -1°; C5-C6-C7-O8 0°; C6-C7-O9-H16 180°", "energy_above_the_lowest_ev": 0.085}
{"conformer": "5", "shape": "C1-C2-C3-C4 -180°; C5-C6-C7-O8 -179°; C6-C7-O9-H16 1°", "energy_above_the_lowest_ev": 0.188}